# Calculated isomers (isolated molecules, 298.15 K)

## C15H22N2O4 (±4 kJ/mol)

isomer,ΔH relative to the lowest isomer listed (kJ/mol)
CC[C@@H](C)c1cc(NC(C)=O)c(NO)c([C@@H](O)C(C)=O)c1,0
C=C[C@@]1(CCO)C[C@@H](OCc2ccon2)C[C@H]1NC(C)=O,117

## C14H20N4OS (±1.3 kJ/mol)

isomer,ΔH relative to the lowest isomer listed (kJ/mol)
CC[C@@H]1CC[C@@H](/N=N/c2ncc(C(C)=O)cc2S)N1C,0
CC[C@@H]1CC[C@H](/N=N/c2ncc(C(C)=O)cc2S)N1C,2

## C11H12O2 (±2 kJ/mol)

isomer,ΔH relative to the lowest isomer listed (kJ/mol)
COC(=O)c1cccc2c1CCC2,0
CC(=O)/C=C(\O)c1ccc(C)cc1,20
CC(=O)CC(=O)Cc1ccccc1,47
O=CCCC(=O)Cc1ccccc1,66
COC(=O)c1cccc(C2CC2)c1,95
CC(=O)Cc1cccc([C@@H]2CO2)c1,156
C=C[C@@H]1CC[C@@H](c2ccco2)C1=O,166
C=COC/C=C\Oc1ccccc1,237

## C6H13NS2 (±0.8 kJ/mol)

isomer,ΔH relative to the lowest isomer listed (kJ/mol)
CN[C@@H]1CC[C@@H](S)CS1,0
CN[C@@H]1CC[C@H](S)CS1,0

## C3H8ClNS2 (±1.4 kJ/mol)

isomer,ΔH relative to the lowest isomer listed (kJ/mol)
NCSSCCCl,0
NCCSSCCl,18

## C6H12O2S (±0.8 kJ/mol)

isomer,ΔH relative to the lowest isomer listed (kJ/mol)
CC/C=C/CS(C)(=O)=O,0
CC/C=C\CS(C)(=O)=O,5

## C6H7F2NO4 (±2 kJ/mol)

isomer,ΔH relative to the lowest isomer listed (kJ/mol)
NC(=O)CC(=O)OC(=O)CC(F)F,0
O=C(O)C/C=N/OC(=O)CC(F)F,183
CC(=O)O/C=N\OC(=O)CC(F)F,216
COC(=O)CC(=O)O/N=C/C(F)F,250
C=C[C@@H](OC(=O)CC(F)F)[N+](=O)[O-],392

## C11H10N2O5 (±1.2 kJ/mol)

isomer,ΔH relative to the lowest isomer listed (kJ/mol)
C=C(CO/C=C\c1ccc([N+](=O)[O-])cc1)[N+](=O)[O-],0
C=C(CO/C=C/c1ccc([N+](=O)[O-])cc1)[N+](=O)[O-],0